Calculated conformers (isolated molecules, atoms numbered as in the SMILES, hydrogens last, from a machine-learned potential, ±0.1 kcal/mol)

**Cc1ccc(/C=C/C=C/C=C/C#N)cc1**

conformer	shape	relative energy (kcal/mol)
1	C4-C5-C6-C7 179°; C6-C7-C8-C9 180°; C8-C9-C10-C11 -180°	0.00
2	C4-C5-C6-C7 169°; C6-C7-C8-C9 -23°; C8-C9-C10-C11 180°	3.36
3	C4-C5-C6-C7 168°; C6-C7-C8-C9 -27°; C8-C9-C10-C11 -26°	6.60

**Cc1ccc(/C=C/C=C/C=C\C#N)cc1**

conformer	shape	relative energy (kcal/mol)
1	C4-C5-C6-C7 178°; C6-C7-C8-C9 179°; C8-C9-C10-C11 180°	0.00
2	C4-C5-C6-C7 -7°; C6-C7-C8-C9 -18°; C8-C9-C10-C11 -179°	3.23
3	C4-C5-C6-C7 -2°; C6-C7-C8-C9 9°; C8-C9-C10-C11 179°	3.25
4	C4-C5-C6-C7 2°; C6-C7-C8-C9 180°; C8-C9-C10-C11 -1°	3.26